# Computed conformers (isolated molecules, atoms numbered as in the SMILES, hydrogens last, from a machine-learned potential, ±0.4 kJ/mol)

## CS(=O)(=O)C(=O)CC(=O)c1ccc(C#N)cc1

conformer: shape | relative energy (kJ/mol)
1: C1-S2-C5-O6 -4°; S2-C5-C7-C8 151°; C5-C7-C8-O9 112°; C7-C8-C10-C11 -6° | 0.00
2: C1-S2-C5-O6 1°; S2-C5-C7-C8 -150°; C5-C7-C8-O9 -113°; C7-C8-C10-C11 -173° | 0.05
3: C1-S2-C5-O6 47°; S2-C5-C7-C8 77°; C5-C7-C8-O9 13°; C7-C8-C10-C11 -4° | 4.45
4: C1-S2-C5-O6 47°; S2-C5-C7-C8 78°; C5-C7-C8-O9 11°; C7-C8-C10-C11 -1° | 4.48
5: C1-S2-C5-O6 -50°; S2-C5-C7-C8 -79°; C5-C7-C8-O9 -6°; C7-C8-C10-C11 178° | 4.66

## C[C@H](CNc1ccc[nH]1)[C@@H]1CC[C@H](C(F)(F)F)C1

1: C1-C2-C3-N4 -67°; C2-C3-N4-C5 -173°; C3-N4-C5-C6 -7°; C1-C2-C10-C11 -62°; C12-C13-C14-F15 -56° | 0.00
2: C1-C2-C3-N4 60°; C2-C3-N4-C5 59°; C3-N4-C5-C6 -101°; C1-C2-C10-C11 -60°; C12-C13-C14-F15 -175° | 0.47
3: C1-C2-C3-N4 57°; C2-C3-N4-C5 169°; C3-N4-C5-C6 80°; C1-C2-C10-C11 -63°; C12-C13-C14-F15 -57° | 2.52
4: C1-C2-C3-N4 162°; C2-C3-N4-C5 176°; C3-N4-C5-C6 7°; C1-C2-C10-C11 -57°; C12-C13-C14-F15 64° | 4.10
5: C1-C2-C3-N4 70°; C2-C3-N4-C5 -177°; C3-N4-C5-C6 -8°; C1-C2-C10-C11 -167°; C12-C13-C14-F15 -56° | 6.75